## Computed proton affinities (isolated molecules, 298.15 K, from a machine-learned potential, ±2 kJ/mol)

### COc1ccc(CC(OC)(OC)C(C)(C)C)cc1

| ion formed | atom | proton affinity (kJ/mol) |
| --- | --- | --- |
| COc1ccc(CC(OC)([OH+]C)C(C)(C)C)cc1 | O | 891.5 |
| COC(Cc1ccc([OH+]C)cc1)(OC)C(C)(C)C | O | 804.2 |

### CC(=O)CC=O

| ion formed | atom | proton affinity (kJ/mol) |
| --- | --- | --- |
| CC(=[OH+])CC=O | O | 803.0 |

### N#Cc1ccc(CC([SiH3])=S)cc1

| ion formed | atom | proton affinity (kJ/mol) |
| --- | --- | --- |
| N#Cc1ccc(CC([SiH3])=[SH+])cc1 | S | 825.8 |
| [NH+]#Cc1ccc(CC([SiH3])=S)cc1 | N | 813.0 |